# Torsional energies, calculated (gas phase, the rest relaxed at each angle, atoms numbered as in the SMILES, hydrogens last, machine-learned potential, ±0.4 kJ/mol)

## C/N=C/Cc1ccccc1

N2-C3-C4-C5 angle (degrees),relative energy (kJ/mol)
0,7
30,9
60,9
90,2
120,0
150,4
180,8
210,4
240,0
270,2
300,9
330,9

## C[SiH2]CO

C1-Si2-C3-O4 angle (degrees),relative energy (kJ/mol)
0,10
30,5
60,0
90,4
120,10
150,5
180,2
210,5
240,10
270,4
300,0
330,5

## COc1ccc([C@@H]2CCO2)cc1

C5-C6-C7-C8 angle (degrees),relative energy (kJ/mol)
0,8
30,5
60,1
90,0
120,3
150,6
180,8
210,4
240,0
270,1
300,4
330,6